Enthalpies of isomers of C8H15NO2, computed (isolated molecules, 298.15 K, ±2 kJ/mol)

isomer	enthalpy above the lowest of these (kJ/mol)
COC(=O)[C@@H]1CCCC[C@H]1N	0.0
CC(C)N1C[C@@H](CO)CC1=O	9.8
CC[C@@]1(C(=O)O)CCN(C)C1	18.3
CCC(=O)N(C)CCC(C)=O	22.1
CCCC(=O)N(C)CC(C)=O	29.2
CC[C@@H]1C[C@H](N(C)C)OC1=O	41.0
CC(C)N(C(=O)O)C1CCC1	45.8
C=CC[C@@](N)(O)CCC(C)=O	83.1
C=C(C)CC(=O)OCN(C)C	112.0
CC(C)CN(C=O)C[C@@H]1CO1	150.3
COCCC(=N)OCC1CC1	217.1
C=C[C@@H](CN)O/C=C/COC	270.7